## Conformers of C=C(C)CC(=O)C#CC, calculated (isolated molecules, atoms numbered as in the SMILES, hydrogens last, machine-learned potential, ±0.1 kcal/mol)

conformer,shape,relative energy (kcal/mol)
1,C1-C2-C4-C5 -107°; C2-C4-C5-O6 -98°,0.00
2,C1-C2-C4-C5 -112°; C2-C4-C5-O6 4°,0.12
3,C1-C2-C4-C5 112°; C2-C4-C5-O6 -3°,0.13
4,C1-C2-C4-C5 15°; C2-C4-C5-O6 -103°,1.05